# Bonds broken and formed (computed, gas phase, 298.15 K, bond dissociation enthalpies in kJ/mol, ±2 kJ/mol)

C(=Cc1cccc2ccccc12)c1ccnnc1 + Cl -> Clc1cccc2ccccc12 + C=Cc1ccnnc1
Broken: C-C in C(=Cc1cccc2ccccc12)c1ccnnc1 488, Cl-H in Cl 431
Formed: C-Cl in Clc1cccc2ccccc12 406, C-H in C=Cc1ccnnc1 465
ΔH = 919 - 871 = 48 kJ/mol

FC(F)(F)C1CCCC1C1CC1 + Cl -> FC(F)(F)C1C(Cl)CCC1C1CC1 + [H][H]
Broken: C-H in FC(F)(F)C1CCCC1C1CC1 409, Cl-H in Cl 431
Formed: C-Cl in FC(F)(F)C1C(Cl)CCC1C1CC1 346, H-H in [H][H] 435
ΔH = 840 - 781 = 59 kJ/mol

C=CCOC(=O)c1cccc(Br)c1 + F -> C=CCF + O=C(O)c1cccc(Br)c1
Broken: C-O in C=CCOC(=O)c1cccc(Br)c1 312, F-H in F 570
Formed: C-F in C=CCF 407, O-H in O=C(O)c1cccc(Br)c1 460
ΔH = 882 - 867 = 15 kJ/mol

CSCC(=S)Oc1ccccc1 + C -> COC(=S)CSC + c1ccccc1
Broken: O-C in CSCC(=S)Oc1ccccc1 297, C-H in C 438
Formed: O-C in COC(=S)CSC 244, C-H in c1ccccc1 471
ΔH = 735 - 715 = 20 kJ/mol